**Proton affinities of [N-]=[N+]=NCC(=O)NCc1ccccc1 (computed, gas phase, 298.15 K, from a machine-learned potential, ±2 kJ/mol)**

{"ion_formed": "[N-]=[N+]=NCC(=[OH+])NCc1ccccc1", "atom": "O", "proton_affinity_kj_per_mol": 900}